A distorted molecule: calculated positions (Å), displacements from the relaxed shape (Å), forces (eV/Å, ±0.009) and work on the way back, half of force times distance (eV); atoms in the order of the SMILES, hydrogens last

# C#CC/C(C[Si](C)(C)C)=N/O

| atom | x (Å) | y (Å) | z (Å) | dx (Å) | dy (Å) | dz (Å) | Fx (eV/Å) | Fy (eV/Å) | Fz (eV/Å) | work (eV) |
| --- | --- | --- | --- | --- | --- | --- | --- | --- | --- | --- |
| C1 | -2.437 | 2.233 | -0.741 | -0.080 | 0.047 | 0.056 | -0.195 | -3.794 | 0.056 | 0.080 |
| C2 | -2.570 | 0.998 | -0.678 | -0.056 | 0.000 | -0.006 | 0.664 | 2.981 | -0.301 | 0.018 |
| C3 | -2.678 | -0.478 | -0.546 | 0.012 | -0.033 | -0.039 | -2.181 | 2.340 | 0.588 | 0.063 |
| C4 | -1.438 | -1.134 | -0.265 | -0.041 | 0.017 | -0.077 | 2.407 | 3.839 | 6.283 | 0.259 |
| C5 | -0.501 | -0.671 | 0.951 | 0.044 | 0.002 | 0.018 | -0.708 | -0.161 | -2.376 | 0.037 |
| Si6 | 1.032 | 0.302 | 0.278 | -0.003 | 0.060 | -0.100 | 0.349 | -2.663 | 2.798 | 0.220 |
| C7 | 2.541 | -0.764 | 1.052 | 0.032 | -0.053 | 0.041 | -0.651 | 1.957 | -4.809 | 0.161 |
| C8 | 0.995 | 0.422 | -1.522 | -0.107 | 0.038 | -0.044 | 6.533 | -4.784 | 0.565 | 0.453 |
| C9 | 1.001 | 1.959 | 1.061 | -0.009 | 0.013 | -0.085 | 0.021 | -0.428 | 2.578 | 0.112 |
| N10 | -1.145 | -2.067 | -0.953 | -0.013 | 0.084 | -0.013 | 2.113 | -5.813 | -3.769 | 0.233 |
| O11 | 0.099 | -2.733 | -0.533 | 0.012 | 0.017 | 0.017 | -1.075 | -1.677 | -2.012 | 0.038 |
| H12 | -2.186 | 3.243 | -0.918 | 0.039 | 0.011 | -0.003 | -0.128 | 0.348 | 0.058 | 0.001 |
| H13 | -3.389 | -0.598 | 0.298 | 0.005 | 0.021 | -0.013 | 0.309 | -0.407 | -0.468 | 0.000 |
| H14 | -3.081 | -0.894 | -1.443 | 0.033 | -0.013 | -0.033 | -0.543 | -0.252 | -0.533 | -0.001 |
| H15 | -1.042 | -0.003 | 1.566 | 0.086 | 0.008 | -0.009 | -0.838 | 0.785 | 0.630 | 0.036 |
| H16 | -0.214 | -1.513 | 1.567 | 0.004 | 0.019 | 0.045 | 0.142 | -0.294 | -0.221 | 0.007 |
| H17 | 2.500 | -0.776 | 2.063 | 0.008 | 0.008 | -0.037 | -0.149 | -0.200 | 3.055 | 0.058 |
| H18 | 2.531 | -1.733 | 0.571 | 0.022 | -0.010 | -0.033 | -0.071 | -0.340 | 0.226 | 0.003 |
| H19 | 3.443 | -0.240 | 0.696 | -0.002 | -0.012 | -0.029 | 0.014 | -0.258 | 0.388 | 0.004 |
| H20 | 0.245 | 0.948 | -1.819 | -0.002 | 0.006 | 0.043 | -4.494 | 3.093 | -2.329 | 0.036 |
| H21 | 1.117 | -0.638 | -1.993 | 0.018 | -0.037 | -0.049 | -0.730 | 1.895 | 0.734 | 0.060 |
| H22 | 1.994 | 0.884 | -1.738 | -0.017 | -0.021 | 0.047 | -0.917 | 0.100 | -0.239 | -0.001 |
| H23 | 0.118 | 2.472 | 0.804 | -0.009 | -0.026 | -0.021 | -0.984 | 0.874 | -0.801 | -0.001 |
| H24 | 0.916 | 1.961 | 2.213 | -0.079 | 0.072 | -0.023 | 0.486 | -0.402 | -1.651 | 0.015 |
| H25 | 1.877 | 2.501 | 0.795 | -0.016 | -0.017 | -0.060 | 0.597 | 0.740 | -0.188 | 0.005 |
| H26 | 0.078 | -3.567 | -1.150 | -0.078 | -0.088 | 0.020 | 0.031 | 2.519 | 1.738 | 0.095 |

Sum of the work: 1.990 eV. Energy above the relaxed shape: 1.945 eV